# Reaction enthalpies from bond strengths (calculated, gas phase, 298.15 K, bond dissociation enthalpies in kcal/mol, ±0.5 kcal/mol)

CCC1CN(C(=O)OC)CCO1 + S → CCS + COC(=O)N1CCOCC1; broken C-C in CCC1CN(C(=O)OC)CCO1 89.1, S-H in S 90.9; formed C-S in CCS 74.3, C-H in COC(=O)N1CCOCC1 97.2; ΔH 180.0 - 171.5 = 8.5 kcal/mol

CCC1CN(C)CCO1 + O → CN1CCOC(O)C1 + CC; broken C-C in CCC1CN(C)CCO1 88.7, O-H in O 118.6; formed C-O in CN1CCOC(O)C1 100.5, C-H in CC 101.0; ΔH 207.3 - 201.5 = 5.8 kcal/mol

CCC1CN(CO)CCO1 + N → CCC1CN(CN)CCO1 + O; broken C-O in CCC1CN(CO)CCO1 90.7, N-H in N 107.2; formed C-N in CCC1CN(CN)CCO1 80.9, O-H in O 118.6; ΔH 197.9 - 199.5 = -1.6 kcal/mol